Deprotonation enthalpies, computed (isolated molecules, 298.15 K, machine-learned potential, ±0.5 kcal/mol):

C=Cc1ccc(C#N)[nH]1:

ion formed	atom	deprotonation enthalpy (kcal/mol)
C=Cc1ccc(C#N)[n-]1	N	334.8

C=Cc1ccc(CC)[nH]1:

ion formed	atom	deprotonation enthalpy (kcal/mol)
C=Cc1ccc(CC)[n-]1	N	352.6

C=Cc1ccc(Cc2ccccc2)[nH]1:

ion formed	atom	deprotonation enthalpy (kcal/mol)
C=Cc1ccc(Cc2ccccc2)[n-]1	N	349.7

C=Cc1ccc(Cl)[nH]1:

ion formed	atom	deprotonation enthalpy (kcal/mol)
C=Cc1ccc(Cl)[n-]1	N	342.3

C=Cc1ccc(O)[nH]1:

ion formed	atom	deprotonation enthalpy (kcal/mol)
C=Cc1ccc([O-])[nH]1	O	339.2
C=Cc1ccc(O)[n-]1	N	346.2

C=Cc1ccc[nH]1:

ion formed	atom	deprotonation enthalpy (kcal/mol)
C=Cc1ccc[n-]1	N	353.4

CC#Cc1ccc(C(C)C)[nH]1:

ion formed	atom	deprotonation enthalpy (kcal/mol)
CC#Cc1ccc(C(C)C)[n-]1	N	351.6

CC#Cc1ccc(C2CO2)[nH]1:

ion formed	atom	deprotonation enthalpy (kcal/mol)
CC#Cc1ccc(C2CO2)[n-]1	N	348.3